Relaxed molecules, calculated positions (Å). Atoms in no particular order

Positions:
H1 2.66 2.20 1.11
C2 -2.11 -0.74 -0.58
H3 -3.72 -0.13 -2.51
C4 0.36 -1.57 -1.52
H5 -0.21 1.73 3.16
H6 -0.36 -0.99 -3.46
C7 1.53 -1.04 1.70
H8 1.32 -1.88 -1.90
H9 -1.45 2.20 1.86
C10 -1.83 -0.64 -1.94
C11 -0.43 1.95 2.12
H12 0.73 -2.98 1.45
C13 0.08 -1.68 -0.16
H14 -3.07 -0.40 -0.20
H15 -2.66 -0.35 -3.77
C16 -1.16 -1.25 0.30
O17 2.97 -0.09 0.06
H18 0.49 1.27 -0.87
C19 1.12 -2.18 0.82
C20 1.94 1.51 1.55
H21 2.06 1.48 2.63
H22 0.89 2.97 -0.63
H23 -0.78 2.41 -0.43
H24 -1.39 -1.31 1.35
C25 0.53 1.89 1.19
C26 -0.59 -1.07 -2.41
H27 1.99 -2.54 0.27
C28 2.23 0.14 1.00
C29 0.26 2.15 -0.26
N30 -2.76 -0.06 -2.81
O31 1.34 -0.99 2.90

Bonds of each atom but hydrogen, with their lengths:
C2: C10 1.39, H14 1.09, C16 1.39
C4: H8 1.08, C13 1.39, C26 1.39
C7: C19 1.50, C28 1.54, O31 1.22
C10: C2 1.39, C26 1.39, N30 1.40
C11: H5 1.09, H9 1.08, C25 1.34
C13: C4 1.39, C16 1.39, C19 1.51
C16: C2 1.39, C13 1.39, H24 1.08
O17: C28 1.22
C19: C7 1.50, H12 1.09, C13 1.51, H27 1.09
C20: H1 1.09, H21 1.09, C25 1.50, C28 1.50
C25: C11 1.34, C20 1.50, C29 1.50
C26: C4 1.39, H6 1.08, C10 1.39
C28: C7 1.54, O17 1.22, C20 1.50
C29: H18 1.10, H22 1.10, H23 1.09, C25 1.50
N30: H3 1.01, C10 1.40, H15 1.01
O31: C7 1.22

Double bonds: C7=O31, C11=C25, O17=C28
Aromatic bonds: C2:C10, C2:C16, C4:C13, C4:C26, C10:C26, C13:C16

SMILES: C=C(C)CC(=O)C(=O)Cc1ccc(N)cc1

Atoms in the order of the SMILES: C11, C25, C29, C20, C28, O17, C7, O31, C19, C13, C16, C2, C10, N30, C26, C4

---

Positions:
N1 0.13 -1.79 -1.35
H2 1.02 -1.30 2.14
C3 -0.09 -2.30 -2.64
C4 0.96 -0.73 -1.14
F5 -2.51 3.64 1.65
C6 1.19 -0.38 0.33
H7 0.05 -1.52 -3.37
C8 -0.46 3.02 0.69
O9 1.45 -0.07 -2.04
Br10 1.20 -3.71 -3.14
C11 -1.63 2.67 1.34
N12 1.05 -1.57 1.16
H13 1.37 2.26 -0.13
H14 -1.06 -2.78 -2.73
H15 -0.27 4.05 0.44
C16 -1.00 0.37 1.36
H17 -0.09 -2.34 -0.53
C18 0.19 0.69 0.72
C19 0.45 2.02 0.38
H20 2.19 0.06 0.36
C21 -1.92 1.37 1.68
H22 1.85 -2.17 1.04
H23 -2.85 1.14 2.19
H24 -1.22 -0.65 1.61

Bonds of each atom but hydrogen, with their lengths:
N1: C3 1.40, C4 1.36, H17 1.01
C3: N1 1.40, H7 1.08, Br10 1.98, H14 1.09
C4: N1 1.36, C6 1.53, O9 1.22
F5: C11 1.35
C6: C4 1.53, N12 1.46, C18 1.52, H20 1.09
C8: C11 1.38, H15 1.08, C19 1.39
O9: C4 1.22
Br10: C3 1.98
C11: F5 1.35, C8 1.38, C21 1.37
N12: H2 1.02, C6 1.46, H22 1.01
C16: C18 1.39, C21 1.40, H24 1.07
C18: C6 1.52, C16 1.39, C19 1.40
C19: C8 1.39, H13 1.08, C18 1.40
C21: C11 1.37, C16 1.40, H23 1.09

Double bond: C4=O9
Aromatic bonds: C8:C11, C8:C19, C11:C21, C16:C18, C16:C21, C18:C19

SMILES: N[C@@H](C(=O)NCBr)c1ccc(F)cc1

Atoms in the order of the SMILES: N12, C6, C4, O9, N1, C3, Br10, C18, C16, C21, C11, F5, C8, C19

---

Positions:
H1 -2.18 0.79 -2.64
C2 0.94 -1.30 1.91
H3 -0.62 -2.27 3.85
H4 -0.65 0.11 3.73
C5 0.92 1.56 -0.56
H6 -0.08 -1.13 -3.11
H7 2.25 -0.62 0.38
H8 1.43 -1.01 -2.21
Si9 -0.64 -1.12 2.91
H10 1.59 -2.14 2.14
H11 -1.85 -1.25 2.09
H12 -1.87 0.63 -0.89
H13 2.00 1.55 -0.68
C14 0.37 -0.75 -2.19
C15 -1.61 1.18 -1.80
H16 -1.90 2.23 -1.66
O17 -0.56 0.90 1.18
H18 -0.10 -1.23 -1.34
C19 0.48 0.69 0.57
C20 1.32 -0.47 0.93
P21 0.17 1.08 -2.20
H22 0.60 2.59 -0.38

Bonds of each atom but hydrogen, with their lengths:
C2: Si9 1.88, H10 1.09, C20 1.34
C5: H13 1.09, C19 1.49, P21 1.87, H22 1.09
Si9: C2 1.88, H3 1.49, H4 1.48, H11 1.47
C14: H6 1.09, H8 1.09, H18 1.08, P21 1.84
C15: H1 1.09, H12 1.09, H16 1.10, P21 1.83
O17: C19 1.22
C19: C5 1.49, O17 1.22, C20 1.48
C20: C2 1.34, H7 1.09, C19 1.48
P21: C5 1.87, C14 1.84, C15 1.83

Double bonds: C2=C20, O17=C19

SMILES: CP(C)CC(=O)/C=C\[SiH3]

Atoms in the order of the SMILES: C14, P21, C15, C5, C19, O17, C20, C2, Si9

---

Positions:
H1 1.14 -1.55 -2.72
Si2 0.52 -2.82 -0.70
H3 -0.49 -1.63 1.21
H4 -1.37 4.83 -0.67
H5 -0.63 1.11 2.38
C6 2.22 -2.96 0.05
Si7 -0.58 2.88 0.64
C8 -0.48 -4.36 -0.38
H9 -0.55 -4.57 0.69
C10 -0.39 -1.38 0.15
H11 -2.21 1.27 1.60
H12 -2.73 3.83 -0.17
H13 1.16 -3.29 -3.04
H14 1.75 2.80 1.40
H15 -1.38 -1.29 -0.30
H16 0.92 4.22 2.06
O17 1.27 0.22 0.78
C18 1.05 3.60 1.17
H19 2.77 -3.79 -0.40
H20 -1.69 2.46 2.79
H21 -1.49 -4.28 -0.77
C22 0.62 -2.48 -2.53
H23 2.16 -3.14 1.12
H24 -0.37 -2.41 -2.97
C25 -1.77 4.23 0.15
C26 -1.34 1.82 1.97
N27 0.04 0.65 -1.11
H28 -0.48 2.40 -1.91
H29 1.48 4.22 0.39
H30 -1.96 4.90 0.99
C31 -0.32 1.88 -0.96
H32 2.79 -2.05 -0.10
C33 0.36 -0.11 0.03
H34 -0.01 -5.23 -0.85

Bonds of each atom but hydrogen, with their lengths:
Si2: C6 1.86, C8 1.86, C10 1.90, C22 1.86
C6: Si2 1.86, H19 1.09, H23 1.09, H32 1.08
Si7: C18 1.86, C25 1.87, C26 1.86, C31 1.90
C8: Si2 1.86, H9 1.09, H21 1.09, H34 1.09
C10: Si2 1.90, H3 1.09, H15 1.09, C33 1.48
O17: C33 1.22
C18: Si7 1.86, H14 1.09, H16 1.09, H29 1.09
C22: H1 1.08, Si2 1.86, H13 1.10, H24 1.09
C25: H4 1.09, Si7 1.87, H12 1.09, H30 1.09
C26: H5 1.08, Si7 1.86, H11 1.09, H20 1.10
N27: C31 1.29, C33 1.41
C31: Si7 1.90, N27 1.29, H28 1.09
C33: C10 1.48, O17 1.22, N27 1.41

Double bonds: O17=C33, N27=C31

SMILES: C[Si](C)(C)/C=N\C(=O)C[Si](C)(C)C

Atoms in the order of the SMILES: C25, Si7, C18, C26, C31, N27, C33, O17, C10, Si2, C8, C6, C22